## Computed interaction energies (gas phase, molecules kept rigid in the shapes that they have in contact, zero with the same shapes far apart, ±0.4 kJ/mol)

### CCC1CC1 and c1ccccc1, C···C

distance (Å): interaction energy (kJ/mol)
3.23: -7
3.43: -12
3.63: -13
3.83: -13
4.03: -11
4.33: -9
4.63: -6
5.13: -4
5.63: -2
6.63: -1
7.63: 0
9.63: 0

### N[C@@H]1CC[C@@H]1Cl and C#N, N···H

1.68: -14
1.88: -26
2.08: -28
2.28: -27
2.48: -24
2.78: -19
3.08: -14
3.58: -9
4.08: -6
5.08: -3
6.08: -1
8.08: -1